## Computed conformers (gas phase, atoms numbered as in the SMILES, hydrogens last, from a machine-learned potential, ±0.4 kJ/mol)

### CC(=O)N[C@@H]1CCCC[C@@H](C=O)[C@H]1CO

conformer,shape,ΔE (kJ/mol)
1,C1-C2-N4-C5 174°; C2-N4-C5-C6 -142°; C9-C10-C11-O12 0°; C10-C13-C14-O15 58°; C13-C14-O15-H34 78°; hydrogen bond O15-H···O3 1.84 Å,0.0
2,C1-C2-N4-C5 177°; C2-N4-C5-C6 -137°; C9-C10-C11-O12 -136°; C10-C13-C14-O15 65°; C13-C14-O15-H34 86°; hydrogen bond O15-H···O3 1.96 Å,1.5
3,C1-C2-N4-C5 177°; C2-N4-C5-C6 -158°; C9-C10-C11-O12 -3°; C10-C13-C14-O15 -160°; C13-C14-O15-H34 -13°; hydrogen bond O15-H···O3 1.87 Å,5.1
4,C1-C2-N4-C5 168°; C2-N4-C5-C6 61°; C9-C10-C11-O12 134°; C10-C13-C14-O15 93°; C13-C14-O15-H34 -60°; hydrogen bond O15-H···O12 1.85 Å,13.0
5,C1-C2-N4-C5 178°; C2-N4-C5-C6 73°; C9-C10-C11-O12 5°; C10-C13-C14-O15 -165°; C13-C14-O15-H34 -178°,16.0

### CC(=O)N[C@@H]1CCCC[C@H](C=O)[C@@H]1CO

conformer,shape,ΔE (kJ/mol)
1,C1-C2-N4-C5 173°; C2-N4-C5-C6 -136°; C9-C10-C11-O12 -5°; C10-C13-C14-O15 171°; C13-C14-O15-H34 84°; hydrogen bond O15-H···O3 1.89 Å,0.0
2,C1-C2-N4-C5 -169°; C2-N4-C5-C6 -138°; C9-C10-C11-O12 -99°; C10-C13-C14-O15 166°; C13-C14-O15-H34 82°; hydrogen bond N4-H···O12 2.24 Å; hydrogen bond O15-H···O3 1.92 Å,2.3
3,C1-C2-N4-C5 -177°; C2-N4-C5-C6 -76°; C9-C10-C11-O12 -130°; C10-C13-C14-O15 149°; C13-C14-O15-H34 -69°; hydrogen bond N4-H···O15 2.05 Å,7.0
4,C1-C2-N4-C5 178°; C2-N4-C5-C6 -81°; C9-C10-C11-O12 -125°; C10-C13-C14-O15 58°; C13-C14-O15-H34 74°; hydrogen bond N4-H···O12 1.96 Å,8.3
5,C1-C2-N4-C5 178°; C2-N4-C5-C6 -79°; C9-C10-C11-O12 74°; C10-C13-C14-O15 166°; C13-C14-O15-H34 -180°; hydrogen bond N4-H···O15 2.06 Å,17.0

### CC(=O)N[C@@H]1CCCC[C@H](NCc2cc3ccncc3cn2)CC1

conformer,shape,ΔE (kJ/mol)
1,C1-C2-N4-C5 180°; C2-N4-C5-C6 -76°; C9-C10-N11-C12 171°; C10-N11-C12-C13 -54°; N11-C12-C13-C14 120°,0.0
2,C1-C2-N4-C5 -179°; C2-N4-C5-C6 -155°; C9-C10-N11-C12 171°; C10-N11-C12-C13 -163°; N11-C12-C13-C14 -126°,5.1
3,C1-C2-N4-C5 180°; C2-N4-C5-C6 -78°; C9-C10-N11-C12 156°; C10-N11-C12-C13 -61°; N11-C12-C13-C14 123°,11.2
4,C1-C2-N4-C5 180°; C2-N4-C5-C6 -155°; C9-C10-N11-C12 162°; C10-N11-C12-C13 -164°; N11-C12-C13-C14 -125°,12.8
5,C1-C2-N4-C5 -179°; C2-N4-C5-C6 -78°; C9-C10-N11-C12 -77°; C10-N11-C12-C13 -172°; N11-C12-C13-C14 -123°,17.9

### CC(=O)N[C@@H]1CCCC[C@@H](NCc2nncs2)O1

conformer,shape,ΔE (kJ/mol)
1,C1-C2-N4-C5 -169°; C2-N4-C5-C6 -79°; C9-C10-N11-C12 -176°; C10-N11-C12-C13 -69°; N11-C12-C13-N14 120°; hydrogen bond N4-H···N14 2.07 Å,0.0
2,C1-C2-N4-C5 22°; C2-N4-C5-C6 -169°; C9-C10-N11-C12 -179°; C10-N11-C12-C13 -99°; N11-C12-C13-N14 -11°,5.3
3,C1-C2-N4-C5 -180°; C2-N4-C5-C6 28°; C9-C10-N11-C12 -168°; C10-N11-C12-C13 -83°; N11-C12-C13-N14 132°; hydrogen bond N4-H···N14 2.19 Å,12.8
4,C1-C2-N4-C5 -175°; C2-N4-C5-C6 -158°; C9-C10-N11-C12 -155°; C10-N11-C12-C13 -49°; N11-C12-C13-N14 97°,14.8
5,C1-C2-N4-C5 -166°; C2-N4-C5-C6 -81°; C9-C10-N11-C12 -162°; C10-N11-C12-C13 -78°; N11-C12-C13-N14 123°; hydrogen bond N4-H···N14 2.14 Å,15.6

### CC(=O)N[C@@H]1CCCC[C@H](NCc2nncs2)O1

conformer,shape,ΔE (kJ/mol)
1,C1-C2-N4-C5 -177°; C2-N4-C5-C6 -86°; C9-C10-N11-C12 163°; C10-N11-C12-C13 60°; N11-C12-C13-N14 64°,0.0
2,C1-C2-N4-C5 -169°; C2-N4-C5-C6 -81°; C9-C10-N11-C12 -177°; C10-N11-C12-C13 -68°; N11-C12-C13-N14 136°,2.2
3,C1-C2-N4-C5 -171°; C2-N4-C5-C6 -80°; C9-C10-N11-C12 -55°; C10-N11-C12-C13 -59°; N11-C12-C13-N14 106°; hydrogen bond N4-H···N14 2.26 Å,2.4
4,C1-C2-N4-C5 -175°; C2-N4-C5-C6 -81°; C9-C10-N11-C12 177°; C10-N11-C12-C13 -60°; N11-C12-C13-N14 -39°,9.1
5,C1-C2-N4-C5 -169°; C2-N4-C5-C6 -166°; C9-C10-N11-C12 -74°; C10-N11-C12-C13 174°; N11-C12-C13-N14 -129°,11.3

### CC(=O)N[C@@H]1CCCC[C@@H](OC(=O)c2ncn[nH]2)C1

conformer,shape,ΔE (kJ/mol)
1,C1-C2-N4-C5 -178°; C2-N4-C5-C6 -75°; C9-C10-O11-C12 -162°; C10-O11-C12-O13 1°; O11-C12-C14-N15 3°; hydrogen bond N4-H···O13 2.21 Å,0.0
2,C1-C2-N4-C5 179°; C2-N4-C5-C6 -75°; C9-C10-O11-C12 -81°; C10-O11-C12-O13 0°; O11-C12-C14-N15 0°,9.1
3,C1-C2-N4-C5 178°; C2-N4-C5-C6 -78°; C9-C10-O11-C12 -162°; C10-O11-C12-O13 3°; O11-C12-C14-N15 1°,11.6
4,C1-C2-N4-C5 -179°; C2-N4-C5-C6 62°; C9-C10-O11-C12 -78°; C10-O11-C12-O13 -2°; O11-C12-C14-N15 1°,12.9
5,C1-C2-N4-C5 -177°; C2-N4-C5-C6 -153°; C9-C10-O11-C12 -157°; C10-O11-C12-O13 0°; O11-C12-C14-N15 -1°,13.3